Calculated positions (Å), displacements from the relaxed shape (Å), forces (eV/Å, ±0.009) and work on the way back, half of force times distance (eV), distorted molecules. Atoms in the order of the SMILES, hydrogens last

C[Si](C)(C)C[C@H](F)[Si](C)(C)C

atom x y z dx dy dz Fx Fy Fz work
C1 -0.230 0.555 3.102 -0.017 -0.001 -0.002 -0.244 0.617 0.528 -0.001
Si2 1.193 0.101 1.955 0.003 0.010 -0.006 -0.589 -0.325 0.243 0.003
C3 2.678 1.162 2.311 0.001 -0.010 0.007 0.232 0.507 0.261 0.002
C4 1.644 -1.690 2.185 -0.019 0.006 -0.023 0.339 -0.148 1.733 0.024
C5 0.651 0.394 0.180 -0.004 -0.012 0.004 0.172 -0.749 -0.313 -0.004
C6 -0.775 -0.057 -0.145 -0.015 -0.018 0.006 0.284 -0.274 -0.630 0.002
F7 -0.951 -1.399 0.339 -0.002 -0.038 -0.004 -0.051 0.539 -0.127 0.010
Si8 -1.249 -0.056 -2.021 -0.040 0.016 -0.027 0.764 -0.881 0.672 0.031
C9 -0.992 1.635 -2.667 0.006 -0.023 -0.001 0.223 0.801 0.802 0.009
C10 -3.024 -0.628 -2.174 -0.045 0.007 -0.014 1.657 0.537 -1.357 0.026
C11 -0.060 -1.240 -2.873 0.003 0.027 -0.020 -0.621 -1.027 1.131 0.026
H12 -0.552 1.636 2.978 -0.040 0.038 0.010 0.411 -1.205 0.264 0.030
H13 -1.122 -0.080 2.956 -0.037 -0.006 0.031 0.407 0.243 -0.117 0.010
H14 0.092 0.381 4.161 0.011 -0.050 0.014 -0.252 0.357 -0.757 0.016
H15 3.071 1.024 3.332 0.032 -0.002 0.008 -0.284 0.041 -0.276 0.006
H16 2.418 2.233 2.190 -0.023 0.002 0.006 0.236 -0.488 0.042 0.003
H17 3.508 0.922 1.641 0.010 -0.013 0.015 -0.109 0.105 -0.074 0.002
H18 2.439 -1.955 1.512 -0.020 0.031 -0.007 0.367 -0.217 -0.445 0.005
H19 0.810 -2.376 2.041 -0.001 -0.025 0.008 0.020 0.111 -0.049 0.002
H20 2.064 -1.865 3.232 0.037 0.000 0.009 -0.576 0.239 -1.202 0.016
H21 0.726 1.444 -0.011 0.009 -0.040 -0.006 -0.135 0.943 -0.090 0.019
H22 1.408 -0.040 -0.505 0.032 0.023 -0.003 -0.430 -0.109 0.218 0.008
H23 -1.478 0.574 0.399 -0.009 -0.006 -0.009 -0.083 -0.087 0.260 0.001
H24 -1.264 1.696 -3.690 0.013 -0.002 0.031 -0.231 0.054 -1.104 0.019
H25 -1.612 2.355 -2.137 0.015 -0.017 -0.005 -0.169 0.107 0.087 0.002
H26 0.032 1.996 -2.566 -0.004 0.003 0.018 0.040 -0.202 -0.028 0.001
H27 -3.626 0.048 -1.650 0.035 0.001 0.001 -1.164 1.008 0.650 0.020
H28 -3.309 -0.689 -3.225 -0.030 -0.001 -0.018 -0.167 -0.001 0.134 -0.001
H29 -3.085 -1.569 -1.721 0.022 0.056 0.000 -0.276 -1.519 0.599 0.046
H30 -0.339 -1.382 -3.899 0.008 0.004 0.001 -0.177 -0.175 -0.575 0.001
H31 0.974 -0.946 -2.855 0.002 -0.020 -0.029 0.427 0.360 0.094 0.005
H32 -0.112 -2.234 -2.346 -0.002 0.013 0.032 -0.019 0.839 -0.575 0.004

Sum of the work: 0.340 eV. Energy above the relaxed shape: 0.344 eV

O=C(O)Cc1cccc(/C=C\c2ccco2)c1

atom x y z dx dy dz Fx Fy Fz work
O1 0.166 -1.444 -2.254 0.109 -0.052 -0.031 -1.970 2.865 -1.816 0.154
C2 -0.466 -0.570 -2.933 0.019 -0.026 -0.054 1.979 -3.307 4.579 0.062
O3 -0.318 -0.499 -4.203 -0.034 -0.089 0.003 -1.163 1.784 -2.013 0.063
C4 -1.467 0.395 -2.374 -0.014 -0.106 0.003 2.114 4.016 -2.467 0.231
C5 -1.697 0.415 -0.960 0.044 0.032 -0.050 -4.778 -2.575 1.404 0.181
C6 -2.937 -0.086 -0.436 0.009 0.063 0.026 -3.527 -1.974 -0.583 0.086
C7 -3.310 -0.322 0.963 -0.111 -0.067 0.061 4.663 2.302 -1.748 0.389
C8 -2.232 0.044 1.886 0.013 -0.115 0.066 0.025 1.705 -3.776 0.222
C9 -0.980 0.756 1.455 0.037 0.086 0.066 -8.544 -5.391 -7.732 0.645
C10 -0.115 1.123 2.343 -0.085 0.008 -0.042 10.560 0.485 3.328 0.517
C11 1.356 0.870 2.395 0.056 -0.043 0.001 -4.191 2.399 1.507 0.168
C12 2.181 0.118 1.528 0.053 -0.015 0.029 0.437 1.791 1.754 -0.024
C13 2.016 -0.588 0.462 0.074 0.182 -0.028 -2.380 -6.088 -4.976 0.572
C14 3.309 -1.215 0.095 0.070 0.005 -0.009 -0.282 1.574 0.075 0.006
C15 4.226 -0.523 0.870 0.105 0.043 -0.029 -20.131 -1.235 -1.959 1.055
O16 3.489 0.160 1.783 0.018 -0.098 0.028 2.780 1.889 1.598 0.045
C17 -0.853 0.783 -0.042 -0.062 -0.011 -0.061 3.935 1.855 5.127 0.289
H18 0.334 -1.112 -4.465 -0.011 -0.013 -0.008 1.225 -1.294 -0.407 -0.003
H19 -2.364 0.249 -2.921 -0.001 -0.167 0.050 -0.903 -0.013 -0.542 0.012
H20 -1.069 1.596 -2.728 -0.050 0.123 -0.108 -1.022 -3.494 0.768 0.231
H21 -3.753 -0.447 -1.235 -0.064 0.030 -0.058 1.812 0.977 1.728 0.093
H22 -4.287 -0.568 1.337 -0.146 0.091 0.090 -0.047 -0.408 -0.298 0.029
H23 -2.483 -0.065 2.876 -0.040 -0.144 -0.006 0.008 -0.139 2.396 -0.003
H24 -0.485 1.694 3.109 -0.046 0.034 -0.120 -0.508 1.138 2.205 0.101
H25 1.890 1.403 3.236 0.029 0.051 0.027 -0.675 -0.834 -1.011 0.045
H26 1.020 -1.016 0.031 0.014 0.065 -0.032 2.014 1.263 0.768 -0.043
H27 3.477 -2.011 -0.639 0.001 -0.076 0.025 -0.090 0.760 0.256 0.026
H28 5.060 -0.554 0.940 -0.133 0.020 -0.037 17.923 -0.430 1.865 1.231
H29 0.071 1.187 -0.389 -0.074 -0.031 -0.066 0.736 0.382 -0.033 0.032

Sum of the work: 6.413 eV. Energy above the relaxed shape: 6.090 eV